**Geometry (computed, gas phase, Å, at the energy minimum)**

31
C12H11N5O3
H -2.828 1.601 0.401
C 1.516 3.073 -0.849
C 0.452 1.477 0.634
O -2.100 4.307 -2.124
C -0.843 1.895 0.222
H 1.606 0.426 2.089
H -1.861 0.378 1.131
H -3.439 -5.087 0.160
C 2.483 -3.512 -0.920
N -0.862 -1.469 1.281
H -0.107 0.589 2.516
O -3.199 3.029 -0.779
H 2.413 3.517 -1.252
H 2.552 1.701 0.442
C -2.664 -4.373 0.296
N 1.253 -1.612 0.535
H 0.165 4.298 -1.982
N 0.334 -0.922 1.212
H 2.581 -2.614 -1.527
C 0.593 0.424 1.697
C -1.790 -3.559 0.457
O 1.122 -3.705 -0.536
H 3.117 -3.421 -0.040
H 2.752 -4.391 -1.494
C -0.736 -2.628 0.619
C 0.594 -2.702 0.159
N -1.941 1.322 0.784
C -0.884 2.936 -0.732
N -2.142 3.459 -1.246
C 1.588 2.053 0.100
C 0.275 3.511 -1.255

Structure: C#Cc1nn(Cc2cccc([N+](=O)[O-])c2N)nc1OC

29
C9H18ClN
H -2.951 -0.663 -0.109
C 1.847 0.592 0.498
H 2.549 1.198 1.072
H -0.660 2.959 0.280
H 2.177 1.847 -1.922
H -0.770 1.304 -1.639
H 0.913 3.066 -1.727
H 0.538 -3.957 0.193
C -2.175 0.044 0.192
C -0.100 0.635 -1.091
C -0.454 -1.603 -0.189
H -0.407 -4.306 1.653
H 0.494 0.098 -1.835
H 0.754 2.967 1.335
H 2.299 3.049 -0.635
H 2.423 -0.014 -0.204
H 1.337 -0.081 1.188
N -0.911 -0.335 -0.388
C -0.450 -3.913 0.642
C -1.027 -2.557 0.573
C 1.604 2.416 -1.188
H -2.446 1.037 -0.156
H -2.140 0.059 1.286
C 0.854 1.487 -0.236
H 0.462 -1.832 -0.722
C 0.075 2.322 0.777
Cl -1.450 -5.138 -0.264
H -1.940 -2.370 1.121
H -0.448 1.690 1.494

Structure: CN(/C=C/CCl)CC(C)(C)C

20
C7H10N2O
H 0.120 1.794 -2.097
H 0.245 -0.985 3.363
O 1.710 -0.701 0.746
H -0.231 -0.232 -3.069
C 1.019 -0.307 2.999
H -1.655 -1.013 -0.451
H -0.216 1.609 1.356
N -0.387 0.613 -0.460
H -1.195 0.160 1.397
C -1.662 -1.821 -2.918
H 1.994 -0.699 3.271
N -2.290 -2.693 -3.356
H 0.854 0.659 3.474
C -0.284 0.588 0.972
C -0.889 -0.752 -2.391
C 0.586 1.391 -1.198
H 0.916 2.222 -0.579
C -0.999 -0.427 -1.083
H 1.453 0.790 -1.477
C 0.913 -0.198 1.502

Structure: CC(=O)CN(C)/C=C/C#N

20
C7H10N2O
H -1.121 -2.936 -0.588
H 0.827 2.838 -1.794
H 2.215 1.802 -1.357
O -0.825 0.935 -1.413
C -0.445 -2.164 -0.947
H 1.628 -0.681 -0.734
C -0.489 1.131 2.096
H 1.296 2.615 -0.091
H 0.483 -2.639 -1.264
C -1.256 -0.057 2.004
N -0.165 -1.233 0.131
C 1.217 2.133 -1.067
H -2.055 -0.164 2.720
C -1.103 -1.049 1.090
H 1.278 0.130 0.778
H -1.823 -1.856 1.137
C 0.286 0.964 -0.937
H -0.901 -1.658 -1.799
C 0.827 -0.227 -0.146
N 0.124 2.114 2.180

Structure: CC(=O)CN(C)/C=C\C#N

20
C5H9N3O2S
N -1.731 1.015 0.872
H 1.469 -0.920 -2.906
H -1.489 -0.812 1.836
C 0.371 0.269 -0.069
H -1.221 0.593 2.875
H -1.614 -0.321 -0.715
O -0.083 -2.270 -0.354
H -1.511 1.990 1.040
C -1.065 0.191 1.878
H -0.005 -1.742 -2.781
C -1.130 0.596 -0.382
N 0.612 -1.048 -2.387
N 1.925 2.160 -0.988
C 1.258 1.308 -0.578
S 0.871 -1.302 -0.792
H -1.227 1.352 -1.154
H 0.935 -0.751 1.801
H 0.951 1.008 1.882
C 0.417 0.150 1.479
O 2.266 -1.463 -0.556

Structure: N#C[C@@]1(S(N)(=O)=O)CCNC1

34
C13H17NO2S
H -2.456 -1.025 -2.134
C -1.449 -1.177 -0.246
C -2.375 -0.622 -1.133
C 2.751 0.480 0.535
C -2.159 0.434 1.416
H -0.626 -1.021 1.741
C 0.651 -2.635 0.069
C -1.345 -0.631 1.033
H -1.266 -3.271 -0.603
H 3.321 0.274 -0.370
S 3.956 0.948 1.802
C 1.990 -0.778 0.959
H 0.172 3.433 -1.001
C -3.195 0.433 -0.750
H 3.207 0.496 2.817
H 2.273 2.558 0.233
C -0.644 -2.376 -0.691
H -0.385 2.419 -2.366
O 1.383 0.666 -1.932
O 1.722 -1.015 2.127
C -3.091 0.964 0.532
H 1.743 -1.159 -0.999
N 1.592 -1.544 -0.078
H -2.066 0.841 2.414
H 0.477 -2.764 1.134
C -0.095 2.426 -1.320
H -3.909 0.841 -1.452
H -0.938 2.100 -0.708
H -0.417 -2.268 -1.754
C 1.750 1.598 0.243
H 1.007 1.670 1.042
C 1.043 1.476 -1.091
H 1.101 -3.556 -0.304
H -3.726 1.785 0.835

Structure: CC(=O)C[C@@H](S)C(=O)NCCc1ccccc1